# Calculated bonds broken and formed (gas phase, 298.15 K, bond dissociation enthalpies in kcal/mol, ±0.5 kcal/mol)

C=CN(C)CC1CC1 + OO (hydrogen peroxide) → CN(C=CO)CC1CC1 + O (water)
Broken: C-H in C=CN(C)CC1CC1 112.8, O-O in OO (hydrogen peroxide) 50.1
Formed: C-O in CN(C=CO)CC1CC1 108.4, H-O in O (water) 118.6
ΔH = 162.9 - 227.0 = -64.1 kcal/mol